## Electron affinities of radicals (calculated, isolated molecules, 298.15 K, from a machine-learned potential, ±0.5 kcal/mol)

radical	anion	electron affinity (kcal/mol)
COC(=O)[CH]N=CCF	COC(=O)[CH-]N=CCF	46.2
[NH]C(=O)NC1CCC1	[NH-]C(=O)NC1CCC1	59.2
NC(=O)[N]C1CCC1	NC(=O)[N-]C1CCC1	56.7
[C]#CCc1ccc(C#N)o1	[C-]#CCc1ccc(C#N)o1	81.4
[NH]C(=O)c1cnc(C(=O)O)nc1	[NH-]C(=O)c1cnc(C(=O)O)nc1	91.1
NC(=O)c1cnc(C([O])=O)nc1	NC(=O)c1cnc(C(=O)[O-])nc1	89.1
[CH2]S(=O)(=O)c1cccc(NCN)c1	[CH2-]S(=O)(=O)c1cccc(NCN)c1	52.2
CS(=O)(=O)c1cccc([N]CN)c1	CS(=O)(=O)c1cccc([N-]CN)c1	56.3
CS(=O)(=O)c1cccc(NC[NH])c1	CS(=O)(=O)c1cccc(NC[NH-])c1	40.1
C=CCC1=CC=C(C2CC2)[N]1	C=CCc1ccc(C2CC2)[n-]1	45.6